Computed isomers (isolated molecules, 298.15 K, ±0.2 kcal/mol)

**C10H13NO2**

| isomer | relative enthalpy (kcal/mol) |
| --- | --- |
| C#CC[C@@H](C=C)OC/C=C/C(N)=O | 0.0 |
| C#CC[C@@H](C=C)OC/C=C\C(N)=O | 1.1 |

**C4H9NOS2**

| isomer | relative enthalpy (kcal/mol) |
| --- | --- |
| CCSSCC(N)=O | 0.0 |
| CC(=O)NCSCS | 8.4 |
| CSCC(=O)NCS | 8.6 |
| CN(CS)C(=O)CS | 16.0 |
| NCCSSCC=O | 25.2 |
| C[S@@](=O)CC(=S)CN | 46.7 |
| CSC/C(=N\O)SC | 55.8 |
| CS[N@@]1C[C@@H]1[S@@](C)=O | 74.1 |

**C11H13Br**

| isomer | relative enthalpy (kcal/mol) |
| --- | --- |
| CCC/C=C/c1cccc(Br)c1 | 0.0 |
| CCC/C=C\c1cccc(Br)c1 | 1.7 |

**C8H9NO2S**

| isomer | relative enthalpy (kcal/mol) |
| --- | --- |
| O=C(CCO)/N=C/c1cccs1 | 0.0 |
| O=C(CCO)/N=C\c1cccs1 | 2.8 |